## Enthalpies of isomers of C13H18N2, calculated (gas phase, 298.15 K, ±0.2 kcal/mol)

| isomer | ΔH relative to the lowest isomer listed (kcal/mol) |
| --- | --- |
| c1ccc2c(c1)CCCC[C@H]1NCN[C@@H]21 | 4.0 |
| c1ccc2c(c1)CCCC[C@H]1NCN[C@H]21 | 0.0 |